## Bonds broken and formed, computed (isolated molecules, 298.15 K, bond dissociation enthalpies in kJ/mol, ±3 kJ/mol)

CC#CC(Br)CCc1ccc(F)cc1 + N -> CC#CN + Fc1ccc(CCCBr)cc1; broken C-C in CC#CC(Br)CCc1ccc(F)cc1 509.2, N-H in N 448.6; formed C-N in CC#CN 497.2, C-H in Fc1ccc(CCCBr)cc1 414.9; ΔH 957.8 - 912.1 = 45.7 kJ/mol